**Calculated proton affinities (isolated molecules, 298.15 K, from a machine-learned potential, ±2 kJ/mol)**

**NCC1CC(CO)CCC1=O**

ion formed,atom,proton affinity (kJ/mol)
[NH3+]CC1CC(CO)CCC1=O,N,959.4
NCC1CC(C[OH2+])CCC1=O,O,784.7

**NCC1CC(Cc2ccccc2)CCC1=O**

ion formed,atom,proton affinity (kJ/mol)
[NH3+]CC1CC(Cc2ccccc2)CCC1=O,N,959.5